## Conformers of C=C/C=C(\C=O)C(=O)c1ccc(N)cc1, calculated (gas phase, atoms numbered as in the SMILES, hydrogens last, machine-learned potential, ±0.1 kcal/mol)

conformer: shape, relative energy (kcal/mol)
1: C1-C2-C3-C4 -179°; C3-C4-C5-O6 -12°; C3-C4-C7-O8 -138°; C4-C7-C9-C10 -159°; C11-C12-N13-H23 -24°, 0.00
2: C1-C2-C3-C4 180°; C3-C4-C5-O6 -16°; C3-C4-C7-O8 -33°; C4-C7-C9-C10 159°; C11-C12-N13-H23 159°, 1.33
3: C1-C2-C3-C4 -180°; C3-C4-C5-O6 -172°; C3-C4-C7-O8 48°; C4-C7-C9-C10 14°; C11-C12-N13-H23 -158°, 2.34